# Conformers of C=CCCO/C=C/CCO, computed (isolated molecules, atoms numbered as in the SMILES, hydrogens last, from a machine-learned potential, ±0.1 kcal/mol)

{"conformer": "1", "shape": "C1-C2-C3-C4 -121°; C2-C3-C4-O5 66°; C3-C4-O5-C6 180°; C4-O5-C6-C7 0°; C6-C7-C8-C9 -108°", "relative_energy_kcal_per_mol": 0.00}
{"conformer": "2", "shape": "C1-C2-C3-C4 117°; C2-C3-C4-O5 177°; C3-C4-O5-C6 179°; C4-O5-C6-C7 1°; C6-C7-C8-C9 115°", "relative_energy_kcal_per_mol": 1.15}
{"conformer": "3", "shape": "C1-C2-C3-C4 121°; C2-C3-C4-O5 64°; C3-C4-O5-C6 -174°; C4-O5-C6-C7 -164°; C6-C7-C8-C9 108°", "relative_energy_kcal_per_mol": 1.38}
{"conformer": "4", "shape": "C1-C2-C3-C4 -3°; C2-C3-C4-O5 70°; C3-C4-O5-C6 -180°; C4-O5-C6-C7 0°; C6-C7-C8-C9 -115°", "relative_energy_kcal_per_mol": 1.88}
{"conformer": "5", "shape": "C1-C2-C3-C4 3°; C2-C3-C4-O5 -70°; C3-C4-O5-C6 -180°; C4-O5-C6-C7 -2°; C6-C7-C8-C9 -124°", "relative_energy_kcal_per_mol": 2.00}